**Bonds broken and formed, calculated (isolated molecules, 298.15 K, bond dissociation enthalpies in kJ/mol, machine-learned potential, ±2 kJ/mol)**

CC(=O)NCC=Cc1cccc(C(N)=O)c1 + hydrogen fluoride (F) → CC(=O)NCC=Cc1cccc(F)c1 + formamide (NC=O); broken C-C in CC(=O)NCC=Cc1cccc(C(N)=O)c1 435.7, F-H in hydrogen fluoride (F) 570.3; formed C-F in CC(=O)NCC=Cc1cccc(F)c1 529.1, C-H in formamide (NC=O) 392.6; ΔH 1006.0 - 921.7 = 84.3 kJ/mol

O=C(O)C(NC1CO1)B(O)O + water (O) → O=C(O)C(NO)B(O)O + ethylene oxide (C1CO1); broken N-C in O=C(O)C(NC1CO1)B(O)O 375.9, O-H in water (O) 496.4; formed N-O in O=C(O)C(NO)B(O)O 248.2, C-H in ethylene oxide (C1CO1) 434.8; ΔH 872.3 - 683.0 = 189.3 kJ/mol